**Computed bond dissociation enthalpies (isolated molecules, 298.15 K, ±1.8 kJ/mol)**

CN=NCC#N:

| bond | radicals formed | bond dissociation enthalpy (kJ/mol) |
| --- | --- | --- |
| C-C | [CH2]N=NC + [C]#N | 438.0 |
| C-H | [CH2]N=NCC#N + [H] | 371.2 |
| C-H | CN=N[CH]C#N + [H] | 353.4 |
| C-N | [CH3] + [N]=NCC#N | 234.0 |
| C-N | CN=[N] + [CH2]C#N | 180.8 |

CN(CCl)N=O:

| bond | radicals formed | bond dissociation enthalpy (kJ/mol) |
| --- | --- | --- |
| C-H | [CH2]N(CCl)N=O + [H] | 386.5 |
| C-H | CN([CH]Cl)N=O + [H] | 383.2 |
| C-Cl | [CH2]N(C)N=O + [Cl] | 306.5 |
| C-N | [CH3] + O=N[N]CCl | 298.3 |
| C-N | C[N]N=O + [CH2]Cl | 281.9 |
| N-N | C[N]CCl + [N]=O | 189.2 |